# Computed reaction enthalpies from bond strengths (gas phase, 298.15 K, bond dissociation enthalpies in kcal/mol, ±0.6 kcal/mol)

Nc1cocc1CO + chlorine, ClCl → Nc1c(CO)coc1Cl + hydrogen chloride, Cl; broken C-H in Nc1cocc1CO 117.8, Cl-Cl in chlorine, ClCl 57.8; formed C-Cl in Nc1c(CO)coc1Cl 101.3, H-Cl in hydrogen chloride, Cl 103.0; ΔH 175.6 - 204.3 = -28.7 kcal/mol

CC(=O)c1cc(NS(=O)(=O)c2nnon2)c[nH]1 + hydrogen sulfide, S → methanethiol, CS + O=Cc1cc(NS(=O)(=O)c2nnon2)c[nH]1; broken C-C in CC(=O)c1cc(NS(=O)(=O)c2nnon2)c[nH]1 88.3, S-H in hydrogen sulfide, S 90.9; formed C-S in methanethiol, CS 74.4, C-H in O=Cc1cc(NS(=O)(=O)c2nnon2)c[nH]1 92.6; ΔH 179.2 - 167.0 = 12.2 kcal/mol